Conformers, computed (isolated molecules, atoms numbered as in the SMILES, hydrogens last, from a machine-learned potential, ±0.004 eV):

**CO[C@@H]1O[C@@H]1c1ccc(C)cc1**

conformer: shape | energy above the lowest (eV)
- 1: C1-O2-C3-O4 -78°; O4-C5-C6-C7 -19° | 0.000
- 2: C1-O2-C3-O4 -80°; O4-C5-C6-C7 163° | 0.001
- 3: C1-O2-C3-O4 157°; O4-C5-C6-C7 -19° | 0.036

**NC[C@@H](Br)CS**

- 1: H7-N1-C2-C3 67°; N1-C2-C3-Br4 -71°; C2-C3-C5-S6 62°; C3-C5-S6-H14 -79° | 0.000
- 2: H7-N1-C2-C3 172°; N1-C2-C3-Br4 67°; C2-C3-C5-S6 67°; C3-C5-S6-H14 68° | 0.048
- 3: H7-N1-C2-C3 -67°; N1-C2-C3-Br4 -65°; C2-C3-C5-S6 61°; C3-C5-S6-H14 68° | 0.054
- 4: H7-N1-C2-C3 -57°; N1-C2-C3-Br4 61°; C2-C3-C5-S6 70°; C3-C5-S6-H14 -76° | 0.055
- 5: H7-N1-C2-C3 175°; N1-C2-C3-Br4 65°; C2-C3-C5-S6 171°; C3-C5-S6-H14 63° | 0.063

**carboxymethylcyclohexane (O=C(O)CC1CCCCC1)**

- 1: O1-C2-O3-H11 -1°; O1-C2-C4-C5 -19°; C2-C4-C5-C6 168°; C4 on C5 equatorial | 0.000
- 2: O1-C2-O3-H11 0°; O1-C2-C4-C5 -115°; C2-C4-C5-C6 -179°; C4 on C5 equatorial | 0.017
- 3: O1-C2-O3-H11 0°; O1-C2-C4-C5 81°; C2-C4-C5-C6 61°; C4 on C5 equatorial | 0.060
- 4: O1-C2-O3-H11 1°; O1-C2-C4-C5 15°; C2-C4-C5-C6 70°; C4 on C5 axial | 0.073
- 5: O1-C2-O3-H11 179°; O1-C2-C4-C5 -12°; C2-C4-C5-C6 -70°; C4 on C5 equatorial | 0.205

**C=C[C@@H](O/C=C\c1ccc(Cl)cc1)C(F)F**

- 1: C1-C2-C3-O4 126°; C2-C3-O4-C5 -68°; C3-O4-C5-C6 -175°; C5-C6-C7-C8 8°; C2-C3-C14-F15 177° | 0.000
- 2: C1-C2-C3-O4 124°; C2-C3-O4-C5 -72°; C3-O4-C5-C6 172°; C5-C6-C7-C8 7°; C2-C3-C14-F15 175° | 0.002
- 3: C1-C2-C3-O4 129°; C2-C3-O4-C5 -151°; C3-O4-C5-C6 -177°; C5-C6-C7-C8 -5°; C2-C3-C14-F15 180° | 0.019
- 4: C1-C2-C3-O4 -6°; C2-C3-O4-C5 -81°; C3-O4-C5-C6 161°; C5-C6-C7-C8 6°; C2-C3-C14-F15 173° | 0.030

**O=CN(Cc1ccc(F)cc1)C[C@@H]1CO1**

- 1: O1-C2-N3-C4 179°; C2-N3-C4-C5 119°; N3-C4-C5-C6 111°; C2-N3-C12-C13 108°; N3-C12-C13-C14 146° | 0.000
- 2: O1-C2-N3-C4 4°; C2-N3-C4-C5 98°; N3-C4-C5-C6 105°; C2-N3-C12-C13 125°; N3-C12-C13-C14 152° | 0.002
- 3: O1-C2-N3-C4 -2°; C2-N3-C4-C5 -107°; N3-C4-C5-C6 -124°; C2-N3-C12-C13 -121°; N3-C12-C13-C14 -101° | 0.063

**COC(=O)/C=C/[C@@H]1C[C@@H]1c1ccccc1**

- 1: C1-O2-C3-O4 0°; O2-C3-C5-C6 179°; C5-C6-C7-C8 -146°; C8-C9-C10-C11 -142° | 0.000
- 2: C1-O2-C3-O4 -1°; O2-C3-C5-C6 -1°; C5-C6-C7-C8 -147°; C8-C9-C10-C11 39° | 0.017
- 3: C1-O2-C3-O4 0°; O2-C3-C5-C6 -1°; C5-C6-C7-C8 -147°; C8-C9-C10-C11 35° | 0.017
- 4: C1-O2-C3-O4 0°; O2-C3-C5-C6 -180°; C5-C6-C7-C8 7°; C8-C9-C10-C11 30° | 0.060